**Bond dissociation enthalpies (calculated, isolated molecules, 298.15 K, machine-learned potential, ±1.9 kJ/mol)**

**CC(S)C(=O)O**

{"bond": "C-C", "radicals_formed": "[CH3] + O=C(O)[CH]S", "bond_dissociation_enthalpy_kj_per_mol": 310}
{"bond": "C-S", "radicals_formed": "C[CH]C(=O)O + [SH]", "bond_dissociation_enthalpy_kj_per_mol": 276}
{"bond": "C-C", "radicals_formed": "C[CH]S + O=[C]O", "bond_dissociation_enthalpy_kj_per_mol": 355}
{"bond": "C-O", "radicals_formed": "CC(S)[C]=O + [OH]", "bond_dissociation_enthalpy_kj_per_mol": 455}
{"bond": "C-H", "radicals_formed": "[CH2]C(S)C(=O)O + [H]", "bond_dissociation_enthalpy_kj_per_mol": 422}
{"bond": "C-H", "radicals_formed": "C[C](S)C(=O)O + [H]", "bond_dissociation_enthalpy_kj_per_mol": 347}
{"bond": "S-H", "radicals_formed": "CC([S])C(=O)O + [H]", "bond_dissociation_enthalpy_kj_per_mol": 370}
{"bond": "O-H", "radicals_formed": "CC(S)C([O])=O + [H]", "bond_dissociation_enthalpy_kj_per_mol": 457}

**CCCC(C)C(=O)O**

{"bond": "C-C", "radicals_formed": "[CH3] + [CH2]CC(C)C(=O)O", "bond_dissociation_enthalpy_kj_per_mol": 375}
{"bond": "C-C", "radicals_formed": "[CH2]C + [CH2]C(C)C(=O)O", "bond_dissociation_enthalpy_kj_per_mol": 374}
{"bond": "C-C", "radicals_formed": "[CH2]CC + C[CH]C(=O)O", "bond_dissociation_enthalpy_kj_per_mol": 342}
{"bond": "C-C", "radicals_formed": "CCC[CH]C(=O)O + [CH3]", "bond_dissociation_enthalpy_kj_per_mol": 347}
{"bond": "C-C", "radicals_formed": "C[CH]CCC + O=[C]O", "bond_dissociation_enthalpy_kj_per_mol": 383}
{"bond": "C-O", "radicals_formed": "CCCC(C)[C]=O + [OH]", "bond_dissociation_enthalpy_kj_per_mol": 456}
{"bond": "C-H", "radicals_formed": "[CH2]CCC(C)C(=O)O + [H]", "bond_dissociation_enthalpy_kj_per_mol": 425}
{"bond": "C-H", "radicals_formed": "C[CH]CC(C)C(=O)O + [H]", "bond_dissociation_enthalpy_kj_per_mol": 414}
{"bond": "C-H", "radicals_formed": "CC[CH]C(C)C(=O)O + [H]", "bond_dissociation_enthalpy_kj_per_mol": 418}
{"bond": "C-H", "radicals_formed": "CCC[C](C)C(=O)O + [H]", "bond_dissociation_enthalpy_kj_per_mol": 378}
{"bond": "C-H", "radicals_formed": "[CH2]C(CCC)C(=O)O + [H]", "bond_dissociation_enthalpy_kj_per_mol": 428}
{"bond": "O-H", "radicals_formed": "CCCC(C)C([O])=O + [H]", "bond_dissociation_enthalpy_kj_per_mol": 457}

**CCCC(O)C(=O)O**

{"bond": "C-C", "radicals_formed": "[CH3] + [CH2]CC(O)C(=O)O", "bond_dissociation_enthalpy_kj_per_mol": 374}
{"bond": "C-C", "radicals_formed": "[CH2]C + [CH2]C(O)C(=O)O", "bond_dissociation_enthalpy_kj_per_mol": 377}
{"bond": "C-C", "radicals_formed": "[CH2]CC + O=C(O)[CH]O", "bond_dissociation_enthalpy_kj_per_mol": 316}
{"bond": "C-O", "radicals_formed": "CCC[CH]C(=O)O + [OH]", "bond_dissociation_enthalpy_kj_per_mol": 375}
{"bond": "C-C", "radicals_formed": "CCC[CH]O + O=[C]O", "bond_dissociation_enthalpy_kj_per_mol": 376}
{"bond": "C-O", "radicals_formed": "CCCC(O)[C]=O + [OH]", "bond_dissociation_enthalpy_kj_per_mol": 462}
{"bond": "C-H", "radicals_formed": "[CH2]CCC(O)C(=O)O + [H]", "bond_dissociation_enthalpy_kj_per_mol": 425}
{"bond": "C-H", "radicals_formed": "C[CH]CC(O)C(=O)O + [H]", "bond_dissociation_enthalpy_kj_per_mol": 413}
{"bond": "C-H", "radicals_formed": "CC[CH]C(O)C(=O)O + [H]", "bond_dissociation_enthalpy_kj_per_mol": 421}
{"bond": "C-H", "radicals_formed": "CCC[C](O)C(=O)O + [H]", "bond_dissociation_enthalpy_kj_per_mol": 343}
{"bond": "O-H", "radicals_formed": "CCCC([O])C(=O)O + [H]", "bond_dissociation_enthalpy_kj_per_mol": 455}
{"bond": "O-H", "radicals_formed": "CCCC(O)C([O])=O + [H]", "bond_dissociation_enthalpy_kj_per_mol": 467}

**CN(C)CC(F)C(=O)O**

{"bond": "C-N", "radicals_formed": "[CH3] + C[N]CC(F)C(=O)O", "bond_dissociation_enthalpy_kj_per_mol": 331}
{"bond": "C-N", "radicals_formed": "C[N]C + [CH2]C(F)C(=O)O", "bond_dissociation_enthalpy_kj_per_mol": 340}
{"bond": "C-C", "radicals_formed": "[CH2]N(C)C + O=C(O)[CH]F", "bond_dissociation_enthalpy_kj_per_mol": 323}
{"bond": "C-F", "radicals_formed": "CN(C)C[CH]C(=O)O + [F]", "bond_dissociation_enthalpy_kj_per_mol": 434}
{"bond": "C-C", "radicals_formed": "CN(C)C[CH]F + O=[C]O", "bond_dissociation_enthalpy_kj_per_mol": 379}
{"bond": "C-O", "radicals_formed": "CN(C)CC(F)[C]=O + [OH]", "bond_dissociation_enthalpy_kj_per_mol": 459}
{"bond": "C-H", "radicals_formed": "[CH2]N(C)CC(F)C(=O)O + [H]", "bond_dissociation_enthalpy_kj_per_mol": 390}
{"bond": "C-H", "radicals_formed": "CN(C)[CH]C(F)C(=O)O + [H]", "bond_dissociation_enthalpy_kj_per_mol": 381}
{"bond": "C-H", "radicals_formed": "CN(C)C[C](F)C(=O)O + [H]", "bond_dissociation_enthalpy_kj_per_mol": 384}
{"bond": "O-H", "radicals_formed": "CN(C)CC(F)C([O])=O + [H]", "bond_dissociation_enthalpy_kj_per_mol": 442}